Proton affinities of CC(=O)NC1COC(Br)C1, calculated (isolated molecules, 298.15 K, machine-learned potential, ±2 kJ/mol):

ion formed: atom | proton affinity (kJ/mol)
- CC(=[OH+])NC1COC(Br)C1: O | 894